**Enthalpies of isomers of C7H13NO2S, calculated (gas phase, 298.15 K, from a machine-learned potential, ±0.2 kcal/mol)**

| isomer | enthalpy above the lowest of these (kcal/mol) |
| --- | --- |
| CC(=O)O[C@@H]1CCC[C@H](S)N1 | 0.0 |
| CC(=O)O[C@@H]1CCC[C@@H](S)N1 | 4.4 |